# Isomers of C19H28N2OS (computed, isolated molecules, 298.15 K, ±0.014 eV)

isomer	enthalpy above the lowest of these (eV)
O=C(Cc1ccccc1N[C@H]1CN[C@@H](S)C1)C1CCCCCC1	0.054
O=C(Cc1ccccc1N[C@H]1CN[C@H](S)C1)C1CCCCCC1	0.000